Computed electron affinities of radicals (isolated molecules, 298.15 K, ±0.02 eV):

| radical | anion | electron affinity (eV) |
| --- | --- | --- |
| [CH2]S(=O)(=O)C1CC(=O)N(N)C1 | [CH2-]S(=O)(=O)C1CC(=O)N(N)C1 | 2.663 |
| CS(=O)(=O)[C]1CC(=O)N(N)C1 | CS(=O)(=O)[C-]1CC(=O)N(N)C1 | 2.372 |
| CS(=O)(=O)C1[CH]C(=O)N(N)C1 | CS(=O)(=O)C1[CH-]C(=O)N(N)C1 | 2.453 |
| CS(=O)(=O)C1CC(=O)N([NH])C1 | CS(=O)(=O)C1CC(=O)N([NH-])C1 | 1.614 |
| [CH2]S(=O)(=O)C1CC(=O)N(S(C)(=O)=O)C1 | [CH2-]S(=O)(=O)C1CC(=O)N(S(C)(=O)=O)C1 | 3.048 |
| CS(=O)(=O)[C]1CC(=O)N(S(C)(=O)=O)C1 | CS(=O)(=O)[C-]1CC(=O)N(S(C)(=O)=O)C1 | 2.693 |
| CS(=O)(=O)C1[CH]C(=O)N(S(C)(=O)=O)C1 | CS(=O)(=O)C1[CH-]C(=O)N(S(C)(=O)=O)C1 | 3.090 |
| [CH2]S(=O)(=O)N1CC(S(C)(=O)=O)CC1=O | [CH2-]S(=O)(=O)N1CC(S(C)(=O)=O)CC1=O | 3.093 |